# Bond lengths and angles (calculated, isolated molecules, atoms numbered as in the SMILES, hydrogens last)

## ON[C@H]1N[C@@H](Oc2cscn2)CC[C@H]1/N=C/n1cncn1

bond: length (Å)
- O1-N2: 1.432
- N2-C3: 1.464
- C3-N4: 1.438
- N4-C5: 1.426
- C5-O6: 1.464
- O6-C7: 1.345
- C7:C8: 1.369
- C8:S9: 1.708
- S9:C10: 1.707
- C10:N11: 1.307
- C5-C12: 1.523
- C12-C13: 1.523
- C13-C14: 1.542
- C14-N15: 1.456
- N15=C16: 1.260
- C16-N17: 1.400
- N17:C18: 1.354
- C18:N19: 1.312
- N19:C20: 1.366
- C20:N21: 1.316
- C14-C3: 1.540
- N21:N17: 1.359
- N11:C7: 1.368

angle: value (degrees)
- O1-N2-C3: 107.0
- N2-C3-N4: 112.4
- N2-C3-C14: 109.6
- N4-C3-C14: 107.2
- C3-N4-C5: 116.5
- N4-C5-O6: 114.1
- N4-C5-C12: 110.8
- O6-C5-C12: 105.3
- C5-O6-C7: 116.0
- O6-C7-C8: 122.7
- O6-C7-N11: 121.3
- C8-C7-N11: 116.0
- C7-C8-S9: 109.1
- C8-S9-C10: 89.8

## ON[C@H]1N[C@H]2CC[C@H]2C[C@H]1O

bond: length (Å)
- O1-N2: 1.438
- N2-C3: 1.456
- C3-N4: 1.454
- N4-C5: 1.460
- C5-C6: 1.540
- C6-C7: 1.547
- C7-C8: 1.549
- C8-C9: 1.522
- C9-C10: 1.526
- C10-O11: 1.420
- C10-C3: 1.530
- C8-C5: 1.548

angle: value (degrees)
- O1-N2-C3: 106.7
- N2-C3-N4: 106.4
- N2-C3-C10: 113.8
- N4-C3-C10: 106.2
- C3-N4-C5: 111.9
- N4-C5-C6: 110.8
- N4-C5-C8: 109.6
- C6-C5-C8: 88.1
- C5-C6-C7: 88.6
- C6-C7-C8: 87.8
- C7-C8-C9: 123.0
- C7-C8-C5: 88.2
- C9-C8-C5: 117.9
- C8-C9-C10: 113.5